Computed enthalpies of isomers (isolated molecules, 298.15 K)

C10H11ClO (±0.9 kJ/mol)

| isomer | ΔH relative to the lowest isomer listed (kJ/mol) |
| --- | --- |
| ClC[C@@H]1C[C@H]1Oc1ccccc1 | 0.0 |
| ClC[C@@H]1C[C@@H]1Oc1ccccc1 | 1.5 |

C8H15BFNO2 (±1 kJ/mol)

| isomer | ΔH relative to the lowest isomer listed (kJ/mol) |
| --- | --- |
| OB(O)[C@@H]1[C@@H]2CCCC[C@@H]2N[C@@H]1F | 0.0 |
| OB(O)[C@@H]1[C@H]2CCCC[C@@H]2N[C@@H]1F | 2.0 |
| OB(O)[C@@H]1[C@@H]2CCCC[C@H]2N[C@@H]1F | 6.9 |
| OB(O)[C@@H]1[C@@H]2CCCC[C@H]2N[C@H]1F | 16.8 |

C10H11NS (±2 kJ/mol)

| isomer | ΔH relative to the lowest isomer listed (kJ/mol) |
| --- | --- |
| CSc1cccc2cc(C)[nH]c12 | 0.0 |
| CSc1cc2cccc(C)c2[nH]1 | 8.8 |
| N#CC[C@@H]1CC[C@H]1c1cccs1 | 130.6 |
| CS/C=C\C=C\c1ccncc1 | 137.5 |
| C=CCS/C=C/c1ccncc1 | 160.9 |
| C#CCCSCc1ccncc1 | 224.4 |

C6H10BNO2 (±1.9 kJ/mol)

| isomer | ΔH relative to the lowest isomer listed (kJ/mol) |
| --- | --- |
| CCc1ccc(B(O)O)[nH]1 | 0.0 |
| CCc1c[nH]cc1B(O)O | 18.1 |
| C=C(C)C[C@@H](C#N)B(O)O | 79.9 |
| C=CCC[C@@H](C#N)B(O)O | 87.9 |
| C=CC/C=C/C=N/B(O)O | 116.6 |
| OB(O)/C=C\C=N\C1CC1 | 186.0 |

C5H11BO3 (±0.8 kJ/mol)

| isomer | ΔH relative to the lowest isomer listed (kJ/mol) |
| --- | --- |
| OB(O)[C@@H]1CC[C@H](O)C1 | 0.0 |
| OB(O)[C@@H]1CC[C@@H](O)C1 | 17.0 |

C14H22N4O3S2 (±1.4 kJ/mol)

| isomer | ΔH relative to the lowest isomer listed (kJ/mol) |
| --- | --- |
| CC[C@@H]1NC[C@H](C(=O)[C@@H]([C@@H]2CCCN2)S(N)(=O)=O)c2scnc21 | 0.0 |
| CC[C@@H]1NC[C@H](C(=O)[C@@H]([C@H]2CCCN2)S(N)(=O)=O)c2scnc21 | 10.1 |
| CC[C@@H]1NC[C@@H](C(=O)[C@@H]([C@H]2CCCN2)S(N)(=O)=O)c2scnc21 | 11.8 |
| CC[C@@H]1NC[C@@H](C(=O)[C@H]([C@@H]2CCCN2)S(N)(=O)=O)c2scnc21 | 26.4 |

C14H27NO3S (±3 kJ/mol)

| isomer | ΔH relative to the lowest isomer listed (kJ/mol) |
| --- | --- |
| C[C@@H]1C[C@@H]2CC[C@H](S(C)(=O)=O)[C@H](N)CC[C@H]2O[C@H]1C | 0.0 |
| CCO[C@@H]1CCC[C@H]2C[C@@H](C)C[C@@H]2[C@@H](S(N)(=O)=O)C1 | 5.7 |
| N[C@@H]1CCC[C@H]1S(=O)(=O)[C@@H]1CCC[C@H](CCO)CC1 | 12.4 |
| C=CCC(C)(C)[C@@H]1CC[C@H](CO)[C@@H](S(C)(=O)=O)CN1 | 91.2 |
| C=C[C@@]1([C@H](S)OCC)CCC[C@@](N)(CO)[C@@H]1CCO | 106.6 |

C11H9N (±2 kJ/mol)

| isomer | ΔH relative to the lowest isomer listed (kJ/mol) |
| --- | --- |
| C=Cc1cnc2ccccc2c1 | 0.0 |
| C=Cc1cccc2cccnc12 | 2.9 |
| c1cc2cc3c(cc2cn1)CC3 | 53.5 |
| c1ccc2c3c(cnc2c1)CC3 | 57.2 |
| c1ccc2c3c(ccc2c1)NC3 | 75.9 |